# Calculated reaction thermochemistry (gas phase, 298.15 K, from a machine-learned potential, ±0.6 kcal/mol)

{"reaction": "COCCN=C=O + chlorine (ClCl) = COCC(Cl)N=C=O + hydrogen chloride (Cl)", "type": "chlorination of a saturated carbon", "reaction_enthalpy_kcal_per_mol": -27.8, "gibbs_energy_of_reaction_kcal_per_mol": -27.3}
{"reaction": "COCCN=C=O + methane (C) = CCN=C=O + dimethyl ether (COC)", "type": "exchange of groups with methane", "reaction_enthalpy_kcal_per_mol": 6.3, "gibbs_energy_of_reaction_kcal_per_mol": 4.6}
{"reaction": "Nc1[nH]ncc1NO + nitric acid (O[N+](=O)[O-]) = Nc1[nH]nc([N+](=O)[O-])c1NO + water (O)", "type": "nitration of the aromatic ring with nitric acid", "reaction_enthalpy_kcal_per_mol": -26.9, "gibbs_energy_of_reaction_kcal_per_mol": -25.1}
{"reaction": "Nc1[nH]ncc1NO + chlorine (ClCl) = Nc1[nH]nc(Cl)c1NO + hydrogen chloride (Cl)", "type": "chlorination of the aromatic ring", "reaction_enthalpy_kcal_per_mol": -28.1, "gibbs_energy_of_reaction_kcal_per_mol": -27.4}